**Reaction enthalpies from bond strengths (computed, gas phase, 298.15 K, bond dissociation enthalpies in kcal/mol, ±0.6 kcal/mol)**

COC1CCC(C)CC1 + water (O) → COC1CCC(C)CC1O + hydrogen ([H][H]): ΔH 15.9 kcal/mol
  broken: C-H in COC1CCC(C)CC1 99.4, O-H in water (O) 118.6
  formed: C-O in COC1CCC(C)CC1O 98.0, H-H in hydrogen ([H][H]) 104.1

COC(=O)c1cscc1-c1ccccc1 + hydrogen chloride (Cl) → O=C(OCCl)c1cscc1-c1ccccc1 + hydrogen ([H][H]): ΔH 15.3 kcal/mol
  broken: C-H in COC(=O)c1cscc1-c1ccccc1 99.0, Cl-H in hydrogen chloride (Cl) 103.0
  formed: C-Cl in O=C(OCCl)c1cscc1-c1ccccc1 82.6, H-H in hydrogen ([H][H]) 104.1